Distorted molecules, calculated positions (Å), relaxed positions (Å), forces (eV/Å, ±0.009) and work on the way back, half of force times distance (eV). Atoms in the order of the SMILES, hydrogens last

**C[C@H](Cc1cccs1)OC(=O)CC=O**

atom	x (Å)	y (Å)	z (Å)	x0 (Å)	y0 (Å)	z0 (Å)	Fx (eV/Å)	Fy (eV/Å)	Fz (eV/Å)	work (eV)
C1	-0.876	2.368	-1.400	-0.862	2.344	-1.381	1.230	-0.548	3.821	0.051
C2	-0.240	1.047	-0.861	-0.255	1.041	-0.910	-0.646	-0.496	-3.157	0.084
C3	-0.753	-0.184	-1.807	-0.679	-0.149	-1.755	1.636	-0.535	6.134	0.211
C4	-0.035	-1.486	-1.375	0.041	-1.418	-1.419	1.757	0.935	-4.626	0.200
C5	0.944	-2.182	-2.200	0.951	-2.078	-2.197	-2.443	3.319	0.296	0.164
C6	1.447	-3.293	-1.570	1.466	-3.256	-1.588	2.178	-0.970	-2.854	0.028
C7	0.907	-3.497	-0.389	0.928	-3.474	-0.353	0.145	-2.581	4.167	0.047
S8	-0.156	-2.292	0.012	-0.190	-2.250	0.073	-1.851	-0.322	3.388	0.128
O9	-0.754	0.753	0.403	-0.728	0.753	0.428	1.315	0.137	1.889	0.041
C10	0.073	1.183	1.454	-0.001	1.244	1.440	-1.788	0.612	-1.511	0.095
O11	1.015	1.899	1.273	0.974	1.940	1.309	0.373	-0.341	0.280	-0.010
C12	-0.545	0.792	2.742	-0.564	0.788	2.760	0.202	0.353	0.711	0.004
C13	0.094	1.486	3.956	0.113	1.449	3.932	6.419	-4.385	-10.205	0.265
O14	-0.452	1.803	4.847	-0.493	1.863	4.889	-7.083	4.084	10.651	0.491
H15	-1.927	2.319	-1.337	-1.949	2.270	-1.399	-1.319	-0.339	-0.228	0.030
H16	-0.601	3.170	-0.669	-0.573	3.156	-0.717	0.060	-0.401	-0.874	0.025
H17	-0.546	2.569	-2.351	-0.511	2.578	-2.385	0.728	0.630	-2.128	0.052
H18	0.881	1.103	-0.879	0.830	1.114	-0.872	-1.118	-0.112	0.185	0.029
H19	-0.510	0.029	-2.745	-0.473	0.086	-2.800	0.759	0.755	-4.006	0.146
H20	-1.795	-0.262	-1.618	-1.759	-0.272	-1.657	-0.974	-0.015	-0.181	-0.014
H21	1.184	-1.718	-3.153	1.237	-1.729	-3.179	0.220	-0.573	0.065	0.008
H22	2.203	-3.927	-2.029	2.194	-3.907	-2.046	-0.207	0.075	0.231	0.000
H23	1.143	-4.284	0.401	1.134	-4.281	0.329	-0.357	1.198	-1.432	0.055
H24	-1.623	0.920	2.761	-1.638	0.956	2.799	-0.017	0.148	-0.244	-0.002
H25	-0.367	-0.258	2.876	-0.401	-0.292	2.824	0.128	-0.744	0.118	0.007
H26	1.188	1.514	3.935	1.209	1.521	3.875	0.653	0.116	-0.487	0.022

Sum of the work: 2.157 eV. Energy above the relaxed shape: 2.066 eV

**N#C[C@](O)(CN)CCO**

atom	x (Å)	y (Å)	z (Å)	x0 (Å)	y0 (Å)	z0 (Å)	Fx (eV/Å)	Fy (eV/Å)	Fz (eV/Å)	work (eV)
N1	0.142	1.899	1.883	0.270	1.882	1.873	-0.356	0.013	-0.520	-0.020
C2	-0.119	1.193	0.996	-0.015	1.129	1.041	1.711	-1.527	0.460	0.148
C3	-0.266	-0.009	0.038	-0.377	0.136	-0.003	-3.969	5.656	0.988	0.610
O4	-0.433	0.744	-1.264	-0.431	0.765	-1.265	-14.824	-1.992	6.678	-0.039
C5	-1.649	-0.391	0.317	-1.794	-0.379	0.286	-4.878	-1.722	-0.043	0.344
N6	-2.769	0.599	0.318	-2.840	0.618	0.227	0.427	0.426	-3.677	0.156
C7	0.616	-1.158	0.133	0.633	-1.014	0.017	2.642	7.662	-10.585	1.188
C8	2.037	-0.485	-0.005	2.079	-0.571	-0.058	-3.260	-14.204	-16.450	0.978
O9	2.280	0.183	-1.282	2.246	0.186	-1.259	0.646	1.261	1.410	0.007
H10	0.317	0.722	-1.496	0.481	0.873	-1.564	16.640	0.283	-6.211	1.597
H11	-1.855	-0.864	1.296	-1.803	-0.853	1.268	1.077	-0.371	-0.486	0.033
H12	-1.962	-1.119	-0.549	-1.997	-1.148	-0.461	0.591	0.966	1.734	0.052
H13	-2.806	1.347	1.037	-2.712	1.309	0.954	0.673	-0.698	-1.117	0.091
H14	-2.816	0.927	-0.751	-2.792	1.105	-0.658	-0.091	-0.068	3.630	0.162
H15	0.585	-1.655	0.895	0.498	-1.595	0.932	-0.768	-5.427	8.374	0.026
H16	0.236	-1.630	-0.802	0.396	-1.658	-0.831	1.180	-0.727	0.634	0.095
H17	2.720	-1.412	-0.182	2.732	-1.445	-0.069	-0.701	1.334	1.222	0.043
H18	2.284	-0.048	0.666	2.327	0.042	0.810	4.936	9.824	14.551	1.596
H19	3.156	0.640	-1.122	3.102	0.616	-1.239	-1.678	-0.689	-0.590	0.088

Sum of the work: 7.155 eV. Energy above the relaxed shape: 6.261 eV